## Tautomeric equilibria (calculated, gas phase, 298.15 K, from a machine-learned potential, ±1.9 kJ/mol)

| tautomer A | tautomer B | ΔH (A to B) (kJ/mol) | ΔG (A to B) (kJ/mol) |
| --- | --- | --- | --- |
| CSc1nc([N+](=O)[O-])c[nH]1 | CSC1=NC(=[N+]([O-])O)C=N1 | 59 | 62 |
| CSc1nc([N+](=O)[O-])c[nH]1 | CSC1=NC([N+](=O)[O-])C=N1 | 68 | 68 |
| CSc1nc([N+](=O)[O-])c[nH]1 | CSc1ncc([N+](=O)[O-])[nH]1 | 0 | 0 |